# Electron affinities of radicals (computed, gas phase, 298.15 K, machine-learned potential, ±1.9 kJ/mol)

{"radical": "CN([CH]C#N)[N+](=O)[O-]", "anion": "CN([CH-]C#N)[N+](=O)[O-]", "electron_affinity_kj_per_mol": 206}